# Tautomers, calculated (isolated molecules, 298.15 K, ±0.9 to 3 kJ/mol)

tautomer A,tautomer B,ΔH (A to B) (kJ/mol),ΔG (A to B) (kJ/mol),B at equilibrium (%)
CCCC(=S)OCc1ccc(C(F)(F)F)cc1,CCC=C(S)OCc1ccc(C(F)(F)F)cc1,58.1,55.0,<1
C=C(C)C(=O)CC=O,C=C(C)C(=O)C=CO,-16.7,-11.2,99
C=C(C)C(=O)CC=O,C=C(C)C(O)=CC=O,-18.1,-11.1,99
CC(=O)Oc1ccnc(Br)n1,C=C(O)Oc1ccnc(Br)n1,83.4,87.2,<1
CS(=O)(=O)CNC(=O)c1cccc(CO)c1,CS(=O)(=O)CN=C(O)c1cccc(CO)c1,43.5,46.2,<1
CCCC=CC(=O)CF,CCC=CCC(O)=CF,45.1,47.9,<1
CCCC=CC(=O)CF,CCC=CC=C(O)CF,24.7,27.2,<1
CCCC=CC(=O)CF,CCC=CCC(=O)CF,6.1,6.4,7
CCCC=CC(=O)CF,CCCC=CC(O)=CF,32.0,35.8,<1
CC(=O)Oc1nc(C2CC2)c[nH]1,C=C(O)Oc1ncc(C2CC2)[nH]1,96.9,99.9,<1
CC(=O)Oc1nc(C2CC2)c[nH]1,C=C(O)Oc1nc(C2CC2)c[nH]1,92.3,95.5,<1
CC(=O)Oc1nc(C2CC2)c[nH]1,CC(=O)Oc1ncc(C2CC2)[nH]1,6.2,5.9,9
Brc1cccnc1Cc1ccccc1,BrC1=CC=CNC1=Cc1ccccc1,74.3,72.9,<1
N=CCS,NCC=S,23.8,24.3,<1
N=CCS,NC=CS,-5.8,-5.8,91
O=CCSC(=O)CF,O=CCSC(O)=CF,78.4,83.2,<1
O=CCSC(=O)CF,OC=CSC(O)=CF,91.3,94.3,<1
O=CCSC(=O)CF,O=C(CF)SC=CO,25.9,27.6,<1
CC(C)C(O)C(=O)OCC#N,CC(C)=C(O)C(O)OCC#N,94.1,90.3,<1
CC(C)C(O)C(=O)OCC#N,CC(C)C(O)=C(O)OCC#N,105.2,104.8,<1
CC(C)C(O)C(=O)OCC#N,CC(C)C(=O)C(O)OCC#N,53.7,54.7,<1
CCCN(C)C(=O)CS(C)(=O)=O,CCCN(C)C(O)=CS(C)(=O)=O,52.9,55.5,<1
CC(=O)NC1CCCCO1,C=C(O)NC1CCCCO1,98.2,104.2,<1
CC(=O)NC1CCCCO1,CC(O)=NC1CCCCO1,40.5,47.0,<1